Geometry, calculated (gas phase, Å, at the energy minimum)

CC(=O)Nc1ccc([SiH3])o1, C6H9NO2Si:

19
CC(=O)Nc1ccc([SiH3])o1 C6H9NO2Si
C -3.010 0.352 -2.274
C -1.561 0.544 -1.910
O -0.763 1.086 -2.645
N -1.203 0.044 -0.683
C 0.079 0.098 -0.165
C 1.264 0.591 -0.608
C 2.188 0.310 0.449
C 1.514 -0.324 1.447
Si 2.038 -0.976 3.094
O 0.187 -0.458 1.060
H -3.626 0.044 -1.432
H -3.388 1.286 -2.679
H -3.074 -0.403 -3.055
H -1.896 -0.398 -0.106
H 1.433 1.078 -1.548
H 3.236 0.555 0.466
H 1.820 -2.432 3.186
H 1.288 -0.324 4.185
H 3.474 -0.672 3.218

Rotational constants (GHz): 3.812, 0.510, 0.454

2-acetamidofuran (CC(=O)Nc1ccco1), C6H7NO2:

16
CC(=O)Nc1ccco1 C6H7NO2
C -2.667 -1.411 -0.197
C -1.337 -0.960 0.350
O -0.923 -1.300 1.439
N -0.631 -0.120 -0.471
C 0.604 0.421 -0.153
C 1.440 0.335 0.911
C 2.562 1.163 0.564
C 2.314 1.672 -0.662
O 1.103 1.222 -1.124
H -3.458 -0.913 0.360
H -2.762 -2.480 -0.030
H -2.790 -1.195 -1.256
H -1.008 0.130 -1.367
H 1.268 -0.236 1.802
H 3.438 1.346 1.160
H 2.847 2.328 -1.323

Rotational constants (GHz): 4.986, 1.003, 0.839

CC(=O)Oc1ccc(-c2ccc(C)cc2)o1, C13H12O3:

28
CC(=O)Oc1ccc(-c2ccc(C)cc2)o1 C13H12O3
C 3.234 4.791 0.058
C 2.928 3.612 -0.812
O 3.376 3.390 -1.899
O 2.041 2.792 -0.173
C 1.620 1.656 -0.783
C 1.868 1.005 -1.945
C 1.031 -0.158 -1.891
C 0.351 -0.115 -0.714
C -0.628 -0.986 -0.084
C -1.135 -0.706 1.187
C -2.070 -1.551 1.772
C -2.524 -2.693 1.116
C -3.510 -3.621 1.767
C -2.016 -2.964 -0.155
C -1.083 -2.128 -0.749
O 0.716 1.013 -0.021
H 3.697 4.451 0.982
H 3.904 5.458 -0.472
H 2.313 5.306 0.318
H 2.542 1.310 -2.720
H 0.955 -0.925 -2.641
H -0.797 0.174 1.714
H -2.454 -1.316 2.756
H -2.998 -4.366 2.378
H -4.098 -4.154 1.022
H -4.194 -3.076 2.416
H -2.359 -3.840 -0.690
H -0.711 -2.359 -1.737

Rotational constants (GHz): 1.999, 0.206, 0.187

CC(=O)Oc1ccc(-c2ccccc2)o1, C12H10O3:

25
CC(=O)Oc1ccc(-c2ccccc2)o1 C12H10O3
C -0.454 0.562 5.081
C 0.346 0.984 3.889
O 1.276 1.736 3.882
O -0.147 0.375 2.769
C 0.428 0.617 1.566
C 1.463 1.354 1.092
C 1.466 1.101 -0.319
C 0.445 0.242 -0.581
C -0.066 -0.381 -1.791
C 0.545 -0.125 -3.024
C 0.062 -0.713 -4.183
C -1.037 -1.566 -4.133
C -1.647 -1.825 -2.911
C -1.167 -1.239 -1.746
O -0.203 -0.062 0.592
H -1.493 0.854 4.945
H -0.045 1.032 5.967
H -0.424 -0.521 5.179
H 2.119 1.980 1.663
H 2.150 1.515 -1.039
H 1.399 0.536 -3.073
H 0.544 -0.506 -5.128
H -1.413 -2.022 -5.037
H -2.501 -2.487 -2.862
H -1.644 -1.443 -0.799

Rotational constants (GHz): 2.123, 0.262, 0.233